Computed reaction enthalpies from bond strengths (isolated molecules, 298.15 K, bond dissociation enthalpies in kJ/mol, machine-learned potential, ±2 kJ/mol)

CCNC(=O)COP(=O)(OC)OC + [H][H] -> CC + COP(=O)(OC)OCC(N)=O; broken C-N in CCNC(=O)COP(=O)(OC)OC 412.9, H-H in [H][H] 435.4; formed C-H in CC 422.8, N-H in COP(=O)(OC)OCC(N)=O 480.5; ΔH 848.3 - 903.3 = -55.0 kJ/mol

O=C(O)CCOCOCC(=O)O + C -> COCOCC(=O)O + CCC(=O)O; broken O-C in O=C(O)CCOCOCC(=O)O 355.6, C-H in C 438.0; formed O-C in COCOCC(=O)O 345.3, C-H in CCC(=O)O 426.3; ΔH 793.6 - 771.6 = 22.0 kJ/mol